## Geometry, computed (gas phase, Å, at the energy minimum)

16
C6H8OS
H 0.66 -1.67 1.68
H 2.10 0.72 -1.62
C -1.64 1.84 -0.16
H -2.39 2.55 -0.39
H 1.20 0.51 0.58
C -1.22 -0.88 2.22
C -0.10 -0.92 1.50
H 0.47 1.13 -2.26
H -1.39 -1.61 3.00
C 1.21 0.34 -2.12
H 1.47 -0.10 -3.08
H -1.98 -0.13 2.05
O 1.65 -1.88 -0.79
C 0.23 0.04 0.39
S 0.52 -0.98 -1.13
C -0.79 1.04 0.12

Structure: C#C[C@@H](C=C)[S@@](C)=O

17
C6H8N2O
C 0.98 -1.47 -1.16
C -1.50 0.43 0.92
O -2.67 0.69 0.81
C -0.56 1.25 1.76
H 0.28 -2.10 -1.69
H 1.98 -1.86 -1.04
N 0.49 -0.68 -0.05
H 0.00 0.60 2.43
C 0.79 -0.00 -1.31
C 1.92 0.90 -1.30
N 2.82 1.62 -1.29
H -0.04 0.33 -1.92
H -1.12 1.99 2.31
H -1.53 -0.97 -0.68
H -1.08 -1.65 0.88
C -0.94 -0.80 0.22
H 0.18 1.73 1.11

Structure: CC(=O)C[N@@]1C[C@@H]1C#N

21
C6H12O2S
H -1.12 -0.39 0.31
H -2.06 3.04 -0.12
H -0.59 -2.04 -0.09
C -1.13 2.52 -0.28
S 1.04 -0.85 1.07
H 1.02 -1.06 -1.77
C -0.96 1.73 -1.35
O 1.23 0.53 1.42
H -0.34 2.65 0.45
C 0.30 0.97 -1.63
H 1.09 1.31 -0.96
O 2.15 -1.61 0.56
C -0.30 -0.99 -0.09
H 0.25 -2.73 2.27
H -0.48 -1.19 2.83
H 1.20 -1.59 3.25
H 0.63 1.17 -2.65
C 0.11 -0.54 -1.49
C 0.42 -1.68 2.50
H -0.68 -0.87 -2.17
H -1.77 1.61 -2.05

Structure: C=CCCCS(C)(=O)=O

33
C15H12N4O2
H -3.64 -1.03 2.29
H -0.22 0.07 -2.27
C -2.75 -0.15 0.06
N -3.04 0.40 -2.09
O 1.94 -1.54 0.53
H 5.09 -0.72 -3.08
C 1.45 -0.74 -0.24
C -1.39 0.43 4.56
C -0.02 -0.46 -0.19
C -0.71 -0.08 -1.32
O -2.05 -1.54 3.31
H 4.69 1.62 -3.80
H -5.04 0.57 -1.79
H -0.86 0.78 5.43
H -0.05 -1.02 1.89
N -2.70 -0.66 2.42
C 4.25 -0.16 -2.69
C -2.01 -0.53 1.21
N -4.15 0.36 -1.37
H -0.99 -1.62 5.00
C 3.40 -0.76 -1.77
C 2.08 1.25 -1.67
C -2.10 0.07 -1.18
H -1.86 1.13 3.89
H 1.25 1.81 -1.26
N -4.07 0.05 -0.09
C 2.95 1.86 -2.57
C -1.45 -0.88 4.35
C -0.66 -0.70 1.06
C 2.30 -0.06 -1.26
H 3.57 -1.77 -1.42
C 4.02 1.15 -3.09
H 2.78 2.88 -2.87

Structure: C=CONc1cc(C(=O)c2ccccc2)cc2n[nH]nc12

29
C10H15N2OP
C 0.68 -0.41 -2.62
C 1.19 0.27 -1.52
C -0.66 -0.26 -2.98
H 0.91 -2.27 3.62
C 0.94 1.77 0.49
H 0.56 2.79 0.57
H -0.55 -1.35 -0.01
H -0.17 -0.89 3.88
H -1.59 1.89 -0.53
H 2.24 0.14 -1.25
H -2.01 -0.57 -4.46
C -0.44 -1.59 1.04
C 0.39 1.11 -0.75
C 0.81 -1.19 3.51
H 1.58 -0.72 4.12
P 1.06 -0.78 1.74
H -0.52 -1.26 -4.74
N -0.81 1.17 2.11
H 2.02 1.84 0.42
O -1.04 1.31 3.30
H 1.33 -1.06 -3.20
C -1.46 0.59 -2.22
H -1.35 -1.34 1.58
C 0.61 1.04 1.80
H 1.19 1.45 2.63
H -0.27 -2.67 1.13
C -0.94 1.26 -1.12
N -1.19 -0.99 -4.04
H -2.51 0.71 -2.48

Structure: CP(C)[C@@H](Cc1ccc(N)cc1)N=O